**Computed electron affinities of radicals (isolated molecules, 298.15 K, ±2 kJ/mol)**

radical,anion,electron affinity (kJ/mol)
[O]C(c1ccoc1)c1nnc(C(=O)O)o1,O=C(O)c1nnc(C([O-])c2ccoc2)o1,309.5
[O]C(=O)c1ncsn1,O=C([O-])c1ncsn1,362.8
[O]C(=O)c1nn[nH]n1,O=C([O-])c1nn[nH]n1,378.2
[O]c1nnc(C(=O)O)s1,O=C(O)c1nnc([O-])s1,381.4
[O]C(=O)c1nnc(O)s1,O=C([O-])c1nnc(O)s1,407.9
[O]C(=O)c1nnc(C(O)c2ccoc2)o1,O=C([O-])c1nnc(C(O)c2ccoc2)o1,421.4
O=C(O)C1=N[N]N=N1,O=C(O)c1nn[n-]n1,480.5